**Vibrations (computed, isolated molecules, harmonic)**

NS(=O)(=O)CN[C@H]1CCCNC1, C6H15N3O2S:

Frequencies (harmonic, cm-1): 45, 52, 88, 128, 151, 200, 237, 259, 310, 339, 380, 408, 414, 434, 478, 501, 508, 584, 630, 674, 726, 757, 785, 836, 872, 881, 898, 925, 934, 956, 1018, 1062, 1077, 1093, 1103, 1145, 1169, 1171, 1185, 1208, 1216, 1241, 1299, 1314, 1329, 1338, 1353, 1374, 1378, 1397, 1402, 1424, 1453, 1480, 1482, 1492, 1503, 1510, 1516, 1589, 2936, 2950, 3025, 3046, 3061, 3074, 3085, 3087, 3096, 3115, 3127, 3517, 3536, 3552, 3650
Zero-point energy: 6.358 eV
Entropy at 298.15 K (vibrations below 60 cm^-1 counted as 60): 455.7 J/(mol K)
Rotational constants (GHz): 1.982, 0.452, 0.427

NS(=O)(=O)CNc1ccn(C(F)(F)F)c1, C6H8F3N3O2S:

Frequencies (harmonic, cm-1): 22, 32, 48, 71, 84, 144, 154, 209, 232, 280, 326, 358, 392, 402, 420, 451, 478, 489, 553, 562, 602, 609, 649, 651, 666, 699, 732, 766, 767, 788, 870, 906, 954, 960, 998, 1088, 1093, 1099, 1144, 1178, 1198, 1218, 1248, 1269, 1300, 1322, 1393, 1402, 1412, 1433, 1457, 1524, 1546, 1580, 1644, 3083, 3155, 3257, 3275, 3289, 3526, 3553, 3647
Zero-point energy: 4.380 eV
Entropy at 298.15 K (vibrations below 60 cm^-1 counted as 60): 502.3 J/(mol K)
Rotational constants (GHz): 1.192, 0.278, 0.261

NS(=O)(=O)CNc1ncc(Br)nn1, C4H6BrN5O2S:

Frequencies (harmonic, cm-1): 27, 51, 58, 86, 154, 213, 222, 240, 300, 311, 347, 358, 399, 413, 489, 512, 527, 558, 587, 605, 644, 693, 750, 809, 846, 909, 969, 971, 1048, 1083, 1088, 1151, 1173, 1186, 1231, 1324, 1334, 1348, 1411, 1435, 1459, 1530, 1590, 1591, 1602, 3088, 3170, 3193, 3541, 3620, 3658
Zero-point energy: 3.465 eV
Entropy at 298.15 K (vibrations below 60 cm^-1 counted as 60): 475.4 J/(mol K)
Rotational constants (GHz): 1.757, 0.192, 0.185